Bond strengths (calculated, isolated molecules, 298.15 K, ±0.5 kcal/mol)

CSCOC(=O)C(O)C(C)C:

| bond | radicals formed | bond dissociation enthalpy (kcal/mol) |
| --- | --- | --- |
| C-S | C[S] + [CH2]OC(=O)C(O)C(C)C | 72.1 |
| C-S | methyl radical, [CH3] + CC(C)C(O)C(=O)OC[S] | 73.1 |
| C-C | CSCOC(=O)[CH]O + isopropyl radical, C[CH]C | 74.4 |
| C-O | [CH2]SC + CC(C)C(O)C([O])=O | 83.0 |
| C-H | CSCOC(=O)[C](O)C(C)C + hydrogen atom, [H] | 83.5 |
| C-C | C[CH]C(O)C(=O)OCSC + methyl radical, [CH3] | 89.6 |
| C-C | CSCO[C]=O + CC(C)[CH]O | 90.6 |
| C-O | CSCOC(=O)[CH]C(C)C + hydroxyl radical, [OH] | 90.8 |
| C-H | [CH2]SCOC(=O)C(O)C(C)C + hydrogen atom, [H] | 95.4 |
| C-H | CS[CH]OC(=O)C(O)C(C)C + hydrogen atom, [H] | 95.6 |
| C-H | CSCOC(=O)C(O)[C](C)C + hydrogen atom, [H] | 97.6 |
| C-O | CSC[O] + CC(C)C(O)[C]=O | 98.4 |
| C-H | [CH2]C(C)C(O)C(=O)OCSC + hydrogen atom, [H] | 101.8 |
| O-H | CSCOC(=O)C([O])C(C)C + hydrogen atom, [H] | 109.8 |

Oc1ncc(Br)cn1:

| bond | radicals formed | bond dissociation enthalpy (kcal/mol) |
| --- | --- | --- |
| C-Br | Oc1nc[c]cn1 + bromine atom, [Br] | 83.0 |
| O-H | [O]c1ncc(Br)cn1 + hydrogen atom, [H] | 101.5 |
| C-H | Oc1n[c]c(Br)cn1 + hydrogen atom, [H] | 108.2 |
| C-O | hydroxyl radical, [OH] + Brc1cn[c]nc1 | 118.2 |

NNCSC1CCCO1:

| bond | radicals formed | bond dissociation enthalpy (kcal/mol) |
| --- | --- | --- |
| C-N | [NH]N + [CH2]SC1CCCO1 | 63.0 |
| N-N | amino radical, [NH2] + [NH]CSC1CCCO1 | 66.2 |
| C-S | [CH2]NN + [S]C1CCCO1 | 70.5 |
| C-S | NNC[S] + [CH]1CCCO1 | 71.4 |
| N-H | N[N]CSC1CCCO1 + hydrogen atom, [H] | 79.6 |
| N-H | [NH]NCSC1CCCO1 + hydrogen atom, [H] | 83.0 |
| C-H | NNCS[C]1CCCO1 + hydrogen atom, [H] | 90.7 |
| C-H | NN[CH]SC1CCCO1 + hydrogen atom, [H] | 91.7 |
| C-H | NNCSC1CC[CH]O1 + hydrogen atom, [H] | 94.7 |
| C-H | NNCSC1[CH]CCO1 + hydrogen atom, [H] | 97.3 |
| C-H | NNCSC1C[CH]CO1 + hydrogen atom, [H] | 98.0 |

CN(C)C1CCCCN1:

| bond | radicals formed | bond dissociation enthalpy (kcal/mol) |
| --- | --- | --- |
| C-N | C[N]C + [CH]1CCCCN1 | 73.7 |
| C-N | methyl radical, [CH3] + C[N]C1CCCCN1 | 78.0 |
| C-H | CN(C)[C]1CCCCN1 + hydrogen atom, [H] | 90.3 |
| C-H | CN(C)C1CCC[CH]N1 + hydrogen atom, [H] | 90.9 |
| C-H | [CH2]N(C)C1CCCCN1 + hydrogen atom, [H] | 93.9 |
| N-H | CN(C)C1CCCC[N]1 + hydrogen atom, [H] | 94.0 |
| C-H | CN(C)C1C[CH]CCN1 + hydrogen atom, [H] | 98.4 |
| C-H | CN(C)C1[CH]CCCN1 + hydrogen atom, [H] | 99.4 |
| C-H | CN(C)C1CC[CH]CN1 + hydrogen atom, [H] | 99.7 |

COC(=O)CC(O)CP(C)(C)=O:

| bond | radicals formed | bond dissociation enthalpy (kcal/mol) |
| --- | --- | --- |
| C-C | [CH2]C(=O)OC + CP(C)(=O)C[CH]O | 82.3 |
| C-P | COC(=O)CC(O)C[P](C)=O + methyl radical, [CH3] | 87.7 |
| C-O | methyl radical, [CH3] + CP(C)(=O)CC(O)CC([O])=O | 88.5 |
| C-P | [CH2]C(O)CC(=O)OC + C[P](C)=O | 88.8 |
| C-C | COC(=O)C[CH]O + [CH2]P(C)(C)=O | 89.5 |
| C-H | COC(=O)C[C](O)CP(C)(C)=O + hydrogen atom, [H] | 92.2 |
| C-H | COC(=O)[CH]C(O)CP(C)(C)=O + hydrogen atom, [H] | 95.4 |
| C-C | CO[C]=O + [CH2]C(O)CP(C)(C)=O | 96.1 |
| C-O | COC(=O)C[CH]CP(C)(C)=O + hydroxyl radical, [OH] | 98.6 |
| C-H | [CH2]OC(=O)CC(O)CP(C)(C)=O + hydrogen atom, [H] | 99.5 |
| C-O | methoxy radical, C[O] + CP(C)(=O)CC(O)C[C]=O | 100.9 |
| C-H | COC(=O)CC(O)[CH]P(C)(C)=O + hydrogen atom, [H] | 101.0 |
| C-H | [CH2]P(C)(=O)CC(O)CC(=O)OC + hydrogen atom, [H] | 103.0 |
| O-H | COC(=O)CC([O])CP(C)(C)=O + hydrogen atom, [H] | 109.6 |

NC(=O)C1NCCO1:

| bond | radicals formed | bond dissociation enthalpy (kcal/mol) |
| --- | --- | --- |
| C-H | NC(=O)[C]1NCCO1 + hydrogen atom, [H] | 81.9 |
| C-C | N[C]=O + [CH]1NCCO1 | 82.0 |
| C-H | NC(=O)C1N[CH]CO1 + hydrogen atom, [H] | 93.0 |
| N-H | NC(=O)C1[N]CCO1 + hydrogen atom, [H] | 94.4 |
| C-H | NC(=O)C1NC[CH]O1 + hydrogen atom, [H] | 95.6 |
| C-N | amino radical, [NH2] + O=[C]C1NCCO1 | 100.8 |
| N-H | [NH]C(=O)C1NCCO1 + hydrogen atom, [H] | 114.4 |